## Geometry, computed (isolated molecules, Å, at the energy minimum)

### C=CC[C@H]1C=CCC[C@@H]1OC, C10H16O

27
C=CC[C@H]1C=CCC[C@@H]1OC C10H16O
H 1.477 -2.360 -2.530
C -0.575 2.048 -1.099
H 0.306 -2.949 -1.339
H 0.168 2.168 2.014
C 0.831 0.683 0.512
C -0.967 1.867 -2.360
H -0.100 -2.624 0.813
H -1.290 2.424 -0.374
H 1.429 1.413 -1.422
H -0.651 -0.511 -0.472
C -0.737 0.332 2.442
C 0.061 1.128 1.727
C 0.802 1.748 -0.596
C 0.689 -2.059 -1.846
O 1.252 -1.135 -0.943
H -1.973 2.099 -2.678
H -1.273 0.742 3.290
H 1.109 -1.703 1.701
C 0.152 -1.628 1.178
C 0.321 -0.661 0.017
H -1.917 -1.279 1.697
H -0.127 -1.602 -2.413
C -0.925 -1.124 2.133
H 1.247 2.663 -0.194
H 1.881 0.540 0.791
H -0.282 1.485 -3.106
H -0.909 -1.703 3.058

Rotational constants (GHz): 1.249, 1.016, 0.681

### CCc1nc(/N=N/[C@H]2CCNC2)c(Cl)o1, C9H13ClN4O

28
CCc1nc(/N=N/[C@H]2CCNC2)c(Cl)o1 C9H13ClN4O
C -1.424 3.459 3.385
H 0.577 2.738 2.954
C -0.215 3.299 2.465
H 0.182 4.279 2.197
C -0.786 1.209 -0.391
H -0.481 -3.981 -1.534
C 2.115 -3.375 -1.538
N -0.688 0.101 -1.237
H 3.150 -3.308 -1.213
Cl -2.602 2.685 -1.917
C 0.157 -1.930 -1.734
C -0.551 2.567 1.220
H -1.142 4.003 4.285
H 1.653 -2.150 -3.313
H 1.495 -2.994 0.353
C -1.570 2.285 -0.649
H 2.193 -1.224 -1.916
N 0.093 -0.783 -0.831
H -0.567 -1.804 -2.540
O -1.438 3.172 0.368
H -0.773 -3.030 -0.072
N 1.229 -3.620 -0.399
H -1.813 2.486 3.681
C -0.077 -3.198 -0.890
C 1.609 -2.089 -2.227
N -0.138 1.413 0.823
H -2.220 4.010 2.888
H 2.031 -4.222 -2.220

Rotational constants (GHz): 0.862, 0.252, 0.207

### FC(F)(F)Oc1cc2c(Br)ccnc2nc1Cl, C9H3BrClF3N2O

20
FC(F)(F)Oc1cc2c(Br)ccnc2nc1Cl C9H3BrClF3N2O
F -1.996 -0.951 2.818
C 0.974 1.445 1.223
N 1.124 1.577 -2.253
H -0.923 -1.316 0.658
H -0.451 -0.747 -4.120
C -0.016 -0.040 -0.827
F -0.757 -1.006 4.574
O -0.009 0.059 2.865
N 1.261 1.831 0.023
F -0.222 -2.160 2.841
C -0.123 -0.250 -3.220
Cl 1.591 2.373 2.535
C 0.180 0.301 1.526
Br -1.533 -2.262 -1.830
C 0.783 1.112 -1.029
C -0.466 -0.718 -1.983
C 0.679 0.909 -3.293
C -0.742 -1.010 3.260
C -0.315 -0.441 0.496
H 0.960 1.293 -4.265

Rotational constants (GHz): 0.429, 0.249, 0.162

### C[C@]1([Si](C)(C)C)CCCN1, C8H19NSi

29
C[C@]1([Si](C)(C)C)CCCN1 C8H19NSi
N -0.296 0.145 1.663
H -0.550 2.335 -0.960
C 0.953 0.066 -2.500
C 1.318 -1.962 -0.240
H 0.878 1.119 -2.775
C -0.433 0.509 0.213
H 0.066 -0.442 -2.882
H 3.530 0.393 -0.454
H -1.512 -1.109 -0.821
C -1.733 -0.189 -0.275
C -1.327 -0.857 1.954
H 1.380 -2.102 0.840
H 2.234 -2.353 -0.685
C 2.609 0.801 -0.035
H -0.497 0.972 2.213
H -0.933 -1.851 1.732
H 2.674 0.740 1.052
H -3.029 0.332 1.384
H 0.278 2.525 0.586
H -1.484 2.375 0.538
H -1.590 -0.830 3.010
Si 1.121 -0.148 -0.646
H -2.301 0.457 -0.944
H -3.186 -1.358 0.887
H 0.488 -2.561 -0.616
H 1.819 -0.349 -3.020
H 2.556 1.853 -0.316
C -0.552 2.024 0.085
C -2.482 -0.536 1.012

Rotational constants (GHz): 1.610, 0.854, 0.817

### O=CCC(=O)[C@H]1CO1, C5H6O3

14
O=CCC(=O)[C@H]1CO1 C5H6O3
C -1.826 -0.279 0.480
H 2.393 0.390 -0.372
O 1.218 0.604 1.833
O -1.091 -1.360 -0.099
C -0.556 -0.728 1.060
O -0.200 1.709 -1.244
H -1.846 0.629 -0.105
H 1.088 0.851 -2.521
C 0.689 0.934 -1.496
C 1.363 0.046 -0.483
H 1.380 -0.967 -0.889
C 0.713 0.051 0.884
H -0.585 -1.311 1.973
H -2.741 -0.570 0.979

Rotational constants (GHz): 2.600, 2.078, 1.488